# Molecules heated until they break, 1.5 ps at each temperature, computed

SMILES,first breaks at (K),bonds broken,pieces
CC(C)(C)c1cc(C(C)(C)C)c(C(C)(C)C)s1,2500,C–C,C15H25S and CH3
FC(F)(F)[SiH]([SiH](C(F)(F)F)C(F)(F)F)C(F)(F)F,3200,2 C–F and C–Si,"C3H2F9Si2, CF2 and F"
N#CC12CC(C#N)(C1)C2,4000,3 C–C,C4H4N and C3H2N
O=CC12CC(N=NC34CC(C(=O)NC5CCCCC5)(C3)C4)(C1)C2,2500,2 C–C and 2 C–N,"C12H18NO, C5H6, CHO and N2"